**Geometry, computed (isolated molecules, Å, at the energy minimum)**

28
C10H12N2O3S
C -0.264 -2.386 -0.695
C -0.420 2.010 2.890
C -0.737 2.258 0.472
H 0.997 0.757 -2.561
O 1.691 0.480 2.420
O -1.660 -4.201 -2.142
H -0.507 -0.229 3.563
N -1.307 -3.211 -2.764
H -1.031 2.908 2.923
C 0.931 -0.283 -0.684
H -0.317 -0.971 -3.780
H 0.691 -1.552 1.031
H -1.015 3.305 0.582
C 0.470 -1.422 -0.020
H -1.641 1.647 0.476
N 0.137 1.875 1.566
H -0.630 -3.271 -0.199
C 0.644 -0.123 -2.039
O -1.551 -3.003 -3.943
H 2.756 0.385 0.211
C 1.744 0.755 0.053
H 1.808 1.668 -0.536
S -1.511 0.637 3.380
C 1.195 1.023 1.442
H -0.241 2.132 -0.482
H 0.387 2.086 3.610
C -0.530 -2.195 -2.042
C -0.087 -1.079 -2.732
SMILES: CN(CS)C(=O)Cc1ccc([N+](=O)[O-])cc1